Reaction thermochemistry, calculated (isolated molecules, 298.15 K, ±0.4 to 1.1 kcal/mol):

reaction: type | heat of reaction (kcal/mol) | ΔG (kcal/mol)
O=C(O)CCC(O)Br = O=C(O)CC=CO + Br: loss of hydrogen bromide | 16.3 | 5.5
O=C(O)CCC(O)Br + ClCl = O=C(O)C(Cl)CC(O)Br + Cl: chlorination of a saturated carbon | -23.9 | -23.6
O=C1NCC1c1ccc(C(F)(F)F)cc1 + ClCl = O=C1NCC1(Cl)c1ccc(C(F)(F)F)cc1 + Cl: chlorination of a saturated carbon | -27.4 | -26.6
O=C1NCC1c1ccc(C(F)(F)F)cc1 + ClCl = O=C1NC(Cl)C1c1ccc(C(F)(F)F)cc1 + Cl: chlorination of a saturated carbon | -31.1 | -30.4
O=C=C(CC(F)F)c1ccc(C(F)(F)F)cc1 + C = Cc1ccc(C(F)(F)F)cc1 + O=C=CCC(F)F: exchange of groups with methane | 4.2 | 0.6
O=C=C(CC(F)F)c1ccc(C(F)(F)F)cc1 + ClCl = O=C=C(c1ccc(C(F)(F)F)cc1)C(Cl)C(F)F + Cl: chlorination of a saturated carbon | -25.9 | -24.8
N#CCCOC=CBr + ClCl = N#CC(Cl)COC=CBr + Cl: chlorination of a saturated carbon | -22.4 | -21.6
N#CCCOC=CBr + O = N#CCCOC(O)CBr: addition of water to the C=C bond | -19.3 | -7.5
O=CC(C(=O)O)C(=O)O + C = C=O + CC(C(=O)O)C(=O)O: exchange of groups with methane | 8.2 | 6.2
O=CC(C(=O)O)C(=O)O + O = O=C(O)C(C(=O)O)C(O)O: hydration of the carbonyl group | -10.0 | 1.8
OCCC(Cl)CCCc1ccccc1 + ClCl = OCCC(Cl)CCCc1cccc(Cl)c1 + Cl: chlorination of the aromatic ring | -29.0 | -28.5
OCCC(Cl)CCCc1ccccc1 + O[N+](=O)[O-] = O=[N+]([O-])c1ccc(CCCC(Cl)CCO)cc1 + O: nitration of the aromatic ring with nitric acid | -30.5 | -29.1
COCOC(=O)C(N)C(=O)O + C = CC(N)C(=O)O + COCOC=O: exchange of groups with methane | 7.6 | 4.5
COCOC(=O)C(N)C(=O)O + CN = CNC(=O)C(N)C(=O)OCOC + O: condensation of the acid with methylamine | -9.5 | -9.0
CSC(B(O)OCOC=NO)c1nc(NC(C)=O)c(Cl)s1 + C = CC + CSC(B(O)OCOC=NO)c1nc(NC=O)c(Cl)s1: exchange of groups with methane | 13.9 | 13.0
CSC(B(O)OCOC=NO)c1nc(NC(C)=O)c(Cl)s1 + ClCl = CSC(Cl)(B(O)OCOC=NO)c1nc(NC(C)=O)c(Cl)s1 + Cl: chlorination of a saturated carbon | -22.3 | -21.3
CC(CF)OC(=O)CC(=O)O + ClCl = CC(Cl)(CF)OC(=O)CC(=O)O + Cl: chlorination of a saturated carbon | -27.9 | -27.0
CC(CF)OC(=O)CC(=O)O + C = CC(C)OC(=O)CC(=O)O + CF: exchange of groups with methane | 3.3 | 2.0
C#C[SiH2]C + [H][H] = C=C[SiH2]C: hydrogenation of the C#C bond to C=C | -33.2 | -24.5
C#C[SiH2]C + ClCl = C#C[SiH2]CCl + Cl: chlorination of a saturated carbon | -23.8 | -23.6
NC(=O)C1CCCC(F)N1 + ClCl = NC(=O)C1NC(F)CCC1Cl + Cl: chlorination of a saturated carbon | -30.3 | -29.3
NC(=O)C1CCCC(F)N1 + C = CC1CCCC(F)N1 + NC=O: exchange of groups with methane | 7.9 | 5.5